**Computed bond dissociation enthalpy by substituent (isolated molecules, 298.15 K, machine-learned potential, ±0.02 eV)**

| substituent | molecule | product | bond dissociation enthalpy (eV) |
| --- | --- | --- | --- |
| methoxy | COc1cccnc1Br | COc1c[c]cnc1Br + [H] | 4.919 |
| methylthio | CSc1cccnc1Br | CSc1c[c]cnc1Br + [H] | 4.933 |
| hydroxymethyl | OCc1cccnc1Br | OCc1c[c]cnc1Br + [H] | 4.934 |
| hydroxy | Oc1cccnc1Br | Oc1c[c]cnc1Br + [H] | 4.935 |
| 2-thienyl | Brc1ncccc1-c1cccs1 | Brc1nc[c]cc1-c1cccs1 + [H] | 4.941 |
| bromo | Brc1cccnc1Br | Brc1c[c]cnc1Br + [H] | 4.944 |
| chloro | Clc1cccnc1Br | Clc1c[c]cnc1Br + [H] | 4.946 |
| H | Brc1ccccn1 | Brc1cc[c]cn1 + [H] | 4.949 |
| carbamoyl | NC(=O)c1cccnc1Br | NC(=O)c1c[c]cnc1Br + [H] | 4.957 |
| formyl | O=Cc1cccnc1Br | O=Cc1c[c]cnc1Br + [H] | 4.957 |
| methylsulfonyl | CS(=O)(=O)c1cccnc1Br | CS(=O)(=O)c1c[c]cnc1Br + [H] | 4.969 |
| trifluoromethyl | FC(F)(F)c1cccnc1Br | FC(F)(F)c1c[c]cnc1Br + [H] | 4.973 |
| nitro | O=[N+]([O-])c1cccnc1Br | O=[N+]([O-])c1c[c]cnc1Br + [H] | 4.979 |